One bond to hydrogen stretched or pressed, calculated positions (Å) and forces (eV/Å, ±0.009). Atoms in the order of the SMILES, hydrogens last

| molecule | bond | relaxed length (Å) | length (Å) | force on H, away from its neighbour (eV/Å) | energy above the relaxed shape (eV) |
| --- | --- | --- | --- | --- | --- |
| O=C(O)[C@@H](Cl)CCc1ccc(F)cc1 | C6–H18 | 1.089 | 1.199 | -2.647 | 0.160 |
| COC(=O)CC(=O)Oc1ccccc1 | C5–H18 | 1.087 | 1.000 | 3.752 | 0.149 |

**O=C(O)[C@@H](Cl)CCc1ccc(F)cc1**

24
positions, forces
O -2.532 -1.454 0.894 -0.005 -0.002 -0.011
C -2.283 -0.467 1.536 0.002 -0.020 0.031
O -2.464 -0.385 2.863 -0.001 0.014 -0.020
C -1.675 0.788 0.951 -0.014 0.045 0.150
Cl -2.771 2.166 1.247 -0.001 -0.008 -0.014
C -0.300 1.075 1.533 -0.207 0.266 2.336
C 0.699 -0.051 1.238 -0.029 -0.005 0.060
C 0.992 -0.200 -0.233 -0.014 0.038 0.029
C 0.361 -1.176 -1.002 -0.013 -0.022 0.004
C 0.607 -1.284 -2.367 -0.016 -0.017 -0.022
C 1.493 -0.398 -2.950 0.017 0.016 0.023
F 1.739 -0.496 -4.267 0.003 0.002 -0.009
C 2.140 0.585 -2.221 -0.022 -0.022 -0.013
C 1.880 0.675 -0.860 0.017 0.007 -0.017
H -2.845 -1.226 3.142 -0.007 -0.015 -0.001
H -1.633 0.649 -0.124 0.024 0.001 -0.013
H 0.057 2.009 1.101 0.000 0.028 0.084
H -0.410 1.235 2.716 0.231 -0.333 -2.616
H 1.622 0.167 1.774 0.014 0.004 0.009
H 0.322 -0.996 1.635 0.005 0.001 0.001
H -0.340 -1.856 -0.536 0.000 0.004 -0.002
H 0.123 -2.036 -2.973 0.007 0.009 0.011
H 2.828 1.253 -2.716 0.009 0.008 -0.003
H 2.382 1.435 -0.276 0.000 0.002 0.007

**COC(=O)CC(=O)Oc1ccccc1**

24
positions, forces
C 2.167 4.061 1.026 -0.049 -0.008 0.021
O 2.558 2.681 1.018 -0.003 -0.023 0.019
C 1.535 1.818 1.004 0.008 0.009 -0.090
O 0.378 2.140 0.983 -0.040 0.028 0.012
C 2.039 0.394 1.034 -1.569 0.588 -3.107
C 0.881 -0.552 0.867 0.008 0.049 -0.130
O 0.341 -1.149 1.751 0.000 -0.012 0.035
O 0.530 -0.618 -0.441 -0.035 -0.024 0.013
C -0.655 -1.296 -0.735 0.018 0.001 0.003
C -1.869 -0.738 -0.366 0.017 0.012 -0.002
C -3.038 -1.397 -0.725 -0.004 0.013 0.011
C -2.983 -2.589 -1.441 -0.047 -0.009 -0.003
C -1.754 -3.126 -1.804 0.030 -0.007 0.001
C -0.575 -2.478 -1.448 0.012 0.001 -0.004
H 1.576 4.277 1.913 0.010 -0.002 -0.021
H 3.090 4.625 1.033 0.030 0.009 -0.003
H 1.579 4.288 0.141 0.002 0.003 0.001
H 2.476 0.226 1.918 1.653 -0.633 3.308
H 2.773 0.260 0.242 -0.030 0.014 -0.058
H -1.883 0.189 0.189 0.003 -0.016 -0.007
H -3.993 -0.976 -0.443 -0.003 -0.007 -0.001
H -3.896 -3.096 -1.716 0.007 0.007 -0.002
H -1.708 -4.051 -2.361 -0.005 -0.001 -0.002
H 0.393 -2.876 -1.716 -0.014 0.007 0.004